Reaction enthalpies from bond strengths (computed, gas phase, 298.15 K, bond dissociation enthalpies in kJ/mol, ±2 kJ/mol)

O=[N+]([O-])c1ccc2c(Br)c[nH]c2c1 + N → Nc1c[nH]c2cc([N+](=O)[O-])ccc12 + Br; broken C-Br in O=[N+]([O-])c1ccc2c(Br)c[nH]c2c1 366, N-H in N 449; formed C-N in Nc1c[nH]c2cc([N+](=O)[O-])ccc12 448, Br-H in Br 365; ΔH 815 - 813 = 2 kJ/mol